Tautomeric equilibria (calculated, gas phase, 298.15 K, ±0.3 to 0.9 kcal/mol)

| tautomer A | tautomer B | ΔH (A to B) (kcal/mol) | ΔG (A to B) (kcal/mol) | B at equilibrium (%) |
| --- | --- | --- | --- | --- |
| c1ccc2nc(=NCC34NCCCC3CCCO4)[nH]cc2c1 | c1ccc2nc(NCC34NCCCC3CCCO4)ncc2c1 | -26.8 | -26.5 | >99 |
| c1ccc2[nH]c(=NCC34NCCCC3CCCO4)ncc2c1 | c1ccc2nc(NCC34NCCCC3CCCO4)ncc2c1 | -11.7 | -11.4 | >99 |
| CCCC(O)=CN | CCCC(=O)CN | -8.9 | -9.1 | >99 |
| CCC=C(O)CN | CCCC(=O)CN | -9.1 | -9.8 | >99 |
| CCCC(O)C=N | CCCC(=O)CN | -7.7 | -8.7 | >99 |